A relaxed molecule: calculated positions (bohr); atoms in the order of the SMILES, hydrogens last

atom x y z
C1 -2.332 -1.101 -2.402
C2 0.277 -1.337 -1.270
O3 0.241 -3.407 0.431
C4 1.212 1.022 0.096
O5 3.649 0.391 1.001
C6 -0.451 1.785 2.302
F7 0.836 3.500 3.746
F8 -2.551 2.972 1.444
H9 -3.757 -0.913 -0.935
H10 -2.449 0.536 -3.643
H11 -2.746 -2.792 -3.494
H12 1.652 -1.692 -2.773
H13 1.913 -3.541 1.132
H14 1.283 2.620 -1.216
H15 4.228 1.736 2.071
H16 -1.004 0.217 3.508

SMILES: C[C@H](O)[C@H](O)C(F)F